A distorted molecule: calculated positions (Å) and forces (kJ/mol/Å, ±0.9); atoms in the order of the SMILES, hydrogens last

# CSCN(C)C(=O)CN(C)C

Energy above the relaxed shape: 182.0 kJ/mol

C1: at (1.928, -2.249, 0.985); force (35.3, -113.1, -84.9)
S2: at (0.642, -3.687, -0.340); force (257.9, 300.6, 265.3)
C3: at (-0.689, -2.624, 0.267); force (-142.9, -96.6, -102.4)
N4: at (-0.816, -1.260, -0.191); force (49.0, -24.1, -11.0)
C5: at (-0.866, -1.048, -1.625); force (1.1, 5.5, -0.7)
C6: at (-0.921, -0.267, 0.737); force (5.1, -6.5, 1.4)
O7: at (-0.856, -0.480, 1.940); force (0.9, 0.6, 0.9)
C8: at (-1.130, 1.146, 0.214); force (1.9, 0.6, 2.0)
N9: at (0.090, 1.698, -0.360); force (1.2, -1.7, 2.7)
C10: at (-0.201, 2.964, -1.010); force (-2.8, 0.4, -0.1)
C11: at (1.100, 1.893, 0.671); force (-2.3, -1.9, -0.3)
H12: at (1.893, -1.237, 0.590); force (-44.4, -30.9, -48.3)
H13: at (1.574, -2.256, 2.013); force (-55.4, -46.0, -27.6)
H14: at (2.952, -2.613, 0.946); force (-16.2, -22.8, -19.8)
H15: at (-1.395, -3.259, -0.268); force (-129.9, 53.5, 29.1)
H16: at (-0.908, -2.641, 1.329); force (45.3, -19.5, -2.7)
H17: at (-0.520, -0.049, -1.867); force (-1.1, -0.1, 0.2)
H18: at (-1.874, -1.209, -2.014); force (-0.7, -0.8, 0.5)
H19: at (-0.189, -1.760, -2.095); force (-2.0, 0.5, -0.2)
H20: at (-1.905, 1.153, -0.553); force (-2.3, 0.0, -2.0)
H21: at (-1.485, 1.736, 1.069); force (-0.6, 0.0, -0.3)
H22: at (0.712, 3.365, -1.447); force (1.7, 0.5, -0.7)
H23: at (-0.928, 2.813, -1.806); force (0.5, 0.1, 0.1)
H24: at (-0.604, 3.709, -0.307); force (-0.1, 0.0, -0.6)
H25: at (0.778, 2.627, 1.424); force (1.0, -0.2, 0.1)
H26: at (1.301, 0.955, 1.184); force (-0.7, 0.9, -0.3)
H27: at (2.020, 2.245, 0.208); force (0.9, 1.2, -0.3)